Vibrations (computed, isolated molecules, harmonic):

CN(/C=C/C=O)COc1ccccc1, C11H13NO2

Harmonic vibrations (cm^-1): 20, 29, 54, 94, 121, 143, 172, 185, 217, 265, 338, 386, 407, 420, 435, 474, 509, 559, 604, 623, 653, 708, 785, 803, 824, 845, 891, 924, 970, 984, 1002, 1007, 1021, 1025, 1042, 1084, 1092, 1117, 1149, 1167, 1172, 1180, 1226, 1236, 1300, 1317, 1330, 1345, 1362, 1420, 1434, 1436, 1468, 1488, 1491, 1504, 1525, 1531, 1639, 1645, 1682, 1734, 2891, 3025, 3058, 3098, 3137, 3149, 3161, 3184, 3191, 3198, 3205, 3211, 3214
Zero-point energy: 139.1 kcal/mol
Entropy at 298.15 K (vibrations below 60 cm^-1 counted as 60): 482.9 J/(mol K)
Rotational constants (GHz): 0.810, 0.547, 0.385

C[C@H]1COC(=O)[C@@H]1O, C5H8O3

Harmonic vibrations (cm^-1): 95, 196, 211, 239, 279, 317, 367, 468, 538, 563, 657, 727, 877, 906, 924, 976, 1052, 1124, 1146, 1155, 1176, 1215, 1235, 1275, 1320, 1353, 1383, 1407, 1422, 1450, 1504, 1512, 1529, 1850, 2970, 3037, 3051, 3061, 3111, 3129, 3143, 3772
Zero-point energy: 82.5 kcal/mol
Entropy at 298.15 K (vibrations below 60 cm^-1 counted as 60): 356.8 J/(mol K)
Rotational constants (GHz): 3.188, 2.008, 1.301

C=CC/C=C\[C@H](C=C)OC=C, C10H14O

Harmonic vibrations (cm^-1): 23, 56, 82, 102, 123, 161, 174, 194, 252, 277, 320, 398, 450, 499, 553, 597, 610, 641, 656, 712, 761, 842, 902, 935, 946, 949, 954, 963, 992, 1003, 1009, 1019, 1026, 1041, 1084, 1124, 1136, 1225, 1239, 1270, 1305, 1322, 1328, 1344, 1357, 1374, 1434, 1446, 1451, 1454, 1483, 1676, 1690, 1696, 1713, 3021, 3028, 3063, 3146, 3146, 3157, 3158, 3169, 3171, 3179, 3204, 3241, 3258, 3274
Zero-point energy: 133.8 kcal/mol
Entropy at 298.15 K (vibrations below 60 cm^-1 counted as 60): 458.5 J/(mol K)
Rotational constants (GHz): 1.633, 0.704, 0.539

C[S@](=O)/C=C/C(=O)OCCO, C6H10O4S

Harmonic vibrations (cm^-1): 36, 40, 75, 87, 120, 161, 188, 221, 236, 270, 308, 342, 385, 424, 487, 519, 547, 685, 710, 720, 765, 835, 870, 948, 954, 967, 980, 990, 1065, 1104, 1129, 1134, 1171, 1255, 1261, 1311, 1330, 1334, 1396, 1414, 1454, 1471, 1474, 1489, 1507, 1668, 1756, 3007, 3047, 3077, 3093, 3150, 3156, 3164, 3185, 3206, 3755
Zero-point energy: 102.1 kcal/mol
Entropy at 298.15 K (vibrations below 60 cm^-1 counted as 60): 466.9 J/(mol K)
Rotational constants (GHz): 2.610, 0.353, 0.331

C[S@](=O)/C=C\C(=O)OCCO, C6H10O4S

Harmonic vibrations (cm^-1): 31, 71, 92, 136, 143, 155, 189, 241, 250, 274, 302, 348, 377, 479, 524, 527, 565, 612, 677, 693, 718, 824, 870, 897, 938, 960, 964, 990, 1048, 1106, 1108, 1137, 1175, 1261, 1275, 1315, 1334, 1372, 1409, 1425, 1447, 1455, 1473, 1485, 1501, 1663, 1778, 3043, 3050, 3078, 3103, 3152, 3154, 3162, 3172, 3192, 3762
Zero-point energy: 102.2 kcal/mol
Entropy at 298.15 K (vibrations below 60 cm^-1 counted as 60): 454.7 J/(mol K)
Rotational constants (GHz): 1.519, 0.722, 0.600

C=C[C@H](CC#N)OC/C=C\CC(=O)O, C10H13NO3

Harmonic vibrations (cm^-1): 22, 50, 65, 76, 105, 112, 121, 140, 175, 182, 226, 290, 320, 349, 369, 396, 398, 474, 516, 523, 570, 619, 643, 685, 701, 761, 864, 894, 920, 935, 953, 960, 974, 994, 1018, 1022, 1046, 1097, 1102, 1140, 1166, 1175, 1238, 1254, 1271, 1290, 1299, 1316, 1334, 1357, 1383, 1419, 1427, 1454, 1460, 1465, 1466, 1504, 1694, 1719, 1817, 2302, 2996, 3011, 3040, 3067, 3068, 3110, 3120, 3144, 3156, 3157, 3180, 3240, 3725
Zero-point energy: 136.7 kcal/mol
Entropy at 298.15 K (vibrations below 60 cm^-1 counted as 60): 513.4 J/(mol K)
Rotational constants (GHz): 0.872, 0.587, 0.395